**Computed bond strengths of CC=CC(=O)CN (gas phase, 298.15 K, ±1.8 kJ/mol)**

bond: radicals formed, bond dissociation enthalpy (kJ/mol)
C-H: CC=[C]C(=O)CN + [H] (hydrogen atom), 459.7
C-H: C[C]=CC(=O)CN + [H] (hydrogen atom), 448.7
C-C: [CH3] (methyl radical) + [CH]=CC(=O)CN, 426.9
N-H: CC=CC(=O)C[NH] + [H] (hydrogen atom), 419.4
C-C: [CH]=CC + NC[C]=O, 404.2
C-H: [CH2]C=CC(=O)CN + [H] (hydrogen atom), 355.2
C-N: [CH2]C(=O)C=CC + [NH2] (amino radical), 336.4
C-C: CC=C[C]=O + [CH2]N, 319.9
C-H: CC=CC(=O)[CH]N + [H] (hydrogen atom), 314.3